Calculated positions (Å) and forces (kcal/mol/Å, ±0.2), distorted molecules. Atoms in the order of the SMILES, hydrogens last

# C#CCC[C@H](C#N)c1ccncc1

Energy above the relaxed shape: 104.5 kcal/mol

atom  x (Å)   y (Å)   z (Å)   Fx (kcal/mol/Å)  Fy (kcal/mol/Å)  Fz (kcal/mol/Å)
C1    -3.437  0.257   0.335   -124.7           48.8             91.5
C2    -2.712  -0.313  -0.386  59.5             -34.2            -56.1
C3    -1.633  -0.738  -1.242  -73.8            120.4            -18.8
C4    -0.711  0.354   -1.659  23.4             9.2              -10.3
C5    -0.154  1.093   -0.413  206.6            -32.9            -140.3
C6    0.847   2.235   -1.070  -99.5            -88.9            60.8
N7    1.445   3.091   -1.503  45.5             55.0             -31.5
C8    0.838   0.292   0.437   -14.6            -59.8            12.1
C9    0.286   -0.301  1.599   12.8             -11.1            4.4
C10   1.080   -1.266  2.446   -94.4            144.8            -142.9
N11   2.204   -1.386  1.969   174.1            -96.0            37.1
C12   2.871   -0.987  0.904   -194.3           76.5             -19.3
C13   2.123   -0.191  0.005   17.3             45.5             -1.7
H14   -4.363  0.537   0.952   53.1             -8.7             -29.9
H15   -1.896  -1.332  -2.001  -39.8            -38.7            -77.1
H16   -1.034  -1.312  -0.809  108.6            -117.7           107.9
H17   -1.145  1.098   -2.317  -5.5             1.0              -1.9
H18   0.102   -0.175  -2.242  -11.2            22.2             17.2
H19   -0.773  1.527   0.157   -113.6           76.8             88.8
H20   -0.740  -0.023  1.771   -7.3             -0.9             12.6
H21   0.654   -1.621  3.267   -24.3            -45.6            82.6
H22   3.758   -1.126  0.543   129.9            -44.6            -11.5
H23   2.683   0.292   -0.876  -27.7            -20.9            26.4

# COC(=O)/C=C/[C@H](C=O)CN

Energy above the relaxed shape: 87.2 kcal/mol

atom  x (Å)   y (Å)   z (Å)   Fx (kcal/mol/Å)  Fy (kcal/mol/Å)  Fz (kcal/mol/Å)
C1    -0.631  -4.397  0.424   -91.4            17.6             34.9
O2    -0.358  -3.111  1.037   0.5              -19.9            -76.6
C3    -0.368  -2.214  0.009   27.8             113.6            74.2
O4    -0.527  -2.279  -1.163  -9.4             -40.7            -18.5
C5    -0.075  -0.841  0.715   -2.3             41.4             -110.8
C6    0.031   0.379   -0.023  -17.9            -143.3           -45.2
C7    0.310   1.657   0.614   57.4             22.7             -111.9
C8    -0.925  2.365   0.768   -43.3            -52.2            25.0
O9    -1.231  3.408   0.358   -4.6             106.0            -40.3
C10   1.391   2.488   -0.218  -240.8           82.5             -34.8
N11   0.814   2.727   -1.728  34.0             -81.2            53.0
H12   -1.643  -4.336  -0.111  28.6             -3.8             24.0
H13   -0.669  -5.017  1.280   -5.4             -23.8            10.5
H14   -0.002  -4.762  -0.290  55.5             -7.3             -38.0
H15   0.268   -0.980  1.672   6.4              6.0              56.0
H16   -0.065  0.172   -1.244  -0.9             28.3             79.4
H17   0.696   1.408   1.499   36.0             -13.4            89.4
H18   -1.742  1.807   1.191   -7.6             -24.2            21.9
H19   2.131   2.028   -0.512  186.8            -102.1           -29.9
H20   1.360   3.464   0.136   27.3             32.2             27.2
H21   0.147   3.385   -1.752  -68.4            63.8             8.9
H22   1.418   2.936   -2.487  31.6             -2.0             1.5

# OC[C@H](c1ccccc1)c1ccncc1

Energy above the relaxed shape: 106.3 kcal/mol

atom  x (Å)   y (Å)   z (Å)   Fx (kcal/mol/Å)  Fy (kcal/mol/Å)  Fz (kcal/mol/Å)
O1    -1.495  0.879   -2.041  -11.7            -40.0            -96.1
C2    -1.883  -0.239  -1.385  3.8              -22.4            65.2
C3    -0.922  -0.724  -0.247  109.9            160.9            -87.0
C4    -0.716  0.645   0.689   17.9             -131.8           -42.6
C5    0.398   1.400   0.517   -48.8            58.8             38.5
C6    0.439   2.516   1.375   12.8             40.1             23.0
C7    -0.516  2.706   2.468   75.9             -84.4            -133.1
C8    -1.368  1.655   2.596   -54.0            117.1            148.1
C9    -1.468  0.651   1.824   -6.4             -69.5            -95.7
C10   0.566   -1.226  -0.782  -127.6           -13.8            178.2
C11   1.276   -1.971  0.203   -55.9            58.9             10.1
C12   2.458   -2.498  -0.223  -22.6            -20.4            122.2
N13   2.887   -2.478  -1.386  -2.0             38.9             -192.2
C14   2.072   -1.816  -2.345  61.3             32.1             -21.0
C15   0.925   -1.038  -2.002  129.2            -90.0            -37.0
H16   -1.253  1.513   -1.471  28.3             81.1             73.3
H17   -2.843  -0.093  -0.862  -1.6             -5.1             -10.0
H18   -1.918  -1.003  -2.092  -14.2            -30.3            -28.7
H19   -1.426  -1.334  0.312   -53.6            -94.5            72.9
H20   0.848   1.305   -0.402  44.0             0.7              -35.2
H21   1.223   3.311   1.224   -19.2            -22.2            4.3
H22   -0.315  3.450   3.084   2.5              74.4             64.5
H23   -2.109  1.772   3.396   6.6              -7.2             1.9
H24   -2.205  -0.075  1.887   -30.3            -26.8            13.4
H25   0.835   -1.855  1.258   27.6             -18.9            -37.7
H26   3.084   -3.005  0.467   11.6             -10.9            19.3
H27   2.519   -1.596  -3.444  -20.6            -28.8            62.8
H28   0.354   -0.700  -2.716  -63.0            54.0             -81.3